Enthalpies of isomers (computed, isolated molecules, 298.15 K):

C7H12FN (±0.8 kJ/mol):

{"isomer": "F[C@@]12CCC[C@@H]1CCN2", "delta_h_relative_to_the_lowest_isomer_listed_kj_per_mol": 0.0}
{"isomer": "F[C@@]12CCC[C@H]1CCN2", "delta_h_relative_to_the_lowest_isomer_listed_kj_per_mol": 34.1}

C6H8ClN (±0.8 kJ/mol):

{"isomer": "N#CC[C@@H]1C[C@H]1CCl", "delta_h_relative_to_the_lowest_isomer_listed_kj_per_mol": 0.0}
{"isomer": "N#CC[C@@H]1C[C@@H]1CCl", "delta_h_relative_to_the_lowest_isomer_listed_kj_per_mol": 6.0}

C15H25BN2O2 (±1.3 kJ/mol):

{"isomer": "CC(C)[C@@H]1CCC[C@H](Cc2ccc(B(O)O)nc2N)C1", "delta_h_relative_to_the_lowest_isomer_listed_kj_per_mol": 0.0}
{"isomer": "CC(C)[C@@H]1CCC[C@@H](Cc2ccc(B(O)O)nc2N)C1", "delta_h_relative_to_the_lowest_isomer_listed_kj_per_mol": 6.7}

C8H9BClNO4 (±3 kJ/mol):

{"isomer": "COc1ccc(B(O)OC(N)=O)cc1Cl", "delta_h_relative_to_the_lowest_isomer_listed_kj_per_mol": 0.0}
{"isomer": "O=[N+]([O-])c1ccc(C[C@@H](Cl)B(O)O)cc1", "delta_h_relative_to_the_lowest_isomer_listed_kj_per_mol": 277.0}

C11H17FN4O3S (±1.3 kJ/mol):

{"isomer": "N#C[C@@]1(CN)CCC[C@@H](S)[C@]1(F)NC(=O)[C@@H](O)/C=N/O", "delta_h_relative_to_the_lowest_isomer_listed_kj_per_mol": 0.0}
{"isomer": "N#C[C@@]1(CN)CCC[C@@H](S)[C@@]1(F)NC(=O)[C@@H](O)/C=N\\O", "delta_h_relative_to_the_lowest_isomer_listed_kj_per_mol": 1.2}
{"isomer": "N#C[C@@]1(CN)CCC[C@@H](S)[C@@]1(F)NC(=O)[C@@H](O)/C=N/O", "delta_h_relative_to_the_lowest_isomer_listed_kj_per_mol": 4.0}
{"isomer": "N#C[C@@]1(CN)CCC[C@@H](S)[C@@]1(F)NC(=O)[C@H](O)/C=N/O", "delta_h_relative_to_the_lowest_isomer_listed_kj_per_mol": 4.0}

C7H11NO4 (±0.9 kJ/mol):

{"isomer": "COC(=O)C/C=N/COC(C)=O", "delta_h_relative_to_the_lowest_isomer_listed_kj_per_mol": 0.0}
{"isomer": "COC(=O)C/C=N\\COC(C)=O", "delta_h_relative_to_the_lowest_isomer_listed_kj_per_mol": 12.6}